Calculated deprotonation enthalpies (gas phase, 298.15 K, ±3 kJ/mol)

**CN(C)c1conc1S(N)(=O)=O**

| ion formed | atom | deprotonation enthalpy (kJ/mol) |
| --- | --- | --- |
| CN(C)c1conc1S([NH-])(=O)=O | N | 1413 |

**CN(C)c1nc(C(=O)Nc2ccc(O)c3scnc23)nnc1C=O**

| ion formed | atom | deprotonation enthalpy (kJ/mol) |
| --- | --- | --- |
| CN(C)c1nc(C(=O)Nc2ccc([O-])c3scnc23)nnc1C=O | O | 1395 |
| CN(C)c1nc(C(=O)[N-]c2ccc(O)c3scnc23)nnc1C=O | N | 1452 |

**CN(C)c1ncc(CCC(=O)c2nn[nH]n2)c(C#N)c1[Si](C)(C)C**

| ion formed | atom | deprotonation enthalpy (kJ/mol) |
| --- | --- | --- |
| CN(C)c1ncc(CCC(=O)c2nn[n-]n2)c(C#N)c1[Si](C)(C)C | N | 1318 |
| CN(C)c1ncc(C[CH-]C(=O)c2nn[nH]n2)c(C#N)c1[Si](C)(C)C | C | 1443 |

**CN(C)c1ncccc1C(O)C1CCCCC1CO**

| ion formed | atom | deprotonation enthalpy (kJ/mol) |
| --- | --- | --- |
| CN(C)c1ncccc1C([O-])C1CCCCC1CO | O | 1459 |

**CN(C)c1ncn[nH]1**

| ion formed | atom | deprotonation enthalpy (kJ/mol) |
| --- | --- | --- |
| CN(C)c1ncn[n-]1 | N | 1444 |